Calculated conformers (gas phase, atoms numbered as in the SMILES, hydrogens last, machine-learned potential, ±0.1 kcal/mol)

**FC(F)(F)[C@H]1COOO1**

{"conformer": "1", "shape": "F1-C2-C5-C6 179°", "relative_energy_kcal_per_mol": 0.00}
{"conformer": "2", "shape": "F1-C2-C5-C6 -51°", "relative_energy_kcal_per_mol": 0.81}

**FC[C@H]1COOO1**

{"conformer": "1", "shape": "F1-C2-C3-C4 61°", "relative_energy_kcal_per_mol": 0.00}
{"conformer": "2", "shape": "F1-C2-C3-C4 70°", "relative_energy_kcal_per_mol": 0.36}
{"conformer": "3", "shape": "F1-C2-C3-C4 -43°", "relative_energy_kcal_per_mol": 1.12}
{"conformer": "4", "shape": "F1-C2-C3-C4 176°", "relative_energy_kcal_per_mol": 1.24}

**N[C@H]1COOO1**

{"conformer": "1", "shape": "H7-N1-C2-C3 179°", "relative_energy_kcal_per_mol": 0.00}
{"conformer": "2", "shape": "H7-N1-C2-C3 92°", "relative_energy_kcal_per_mol": 3.87}

**NC[C@H]1COOO1**

{"conformer": "1", "shape": "H8-N1-C2-C3 -177°; N1-C2-C3-C4 -54°", "relative_energy_kcal_per_mol": 0.00}
{"conformer": "2", "shape": "H8-N1-C2-C3 67°; N1-C2-C3-C4 -53°", "relative_energy_kcal_per_mol": 0.07}
{"conformer": "3", "shape": "H8-N1-C2-C3 65°; N1-C2-C3-C4 -179°", "relative_energy_kcal_per_mol": 0.19}
{"conformer": "4", "shape": "H8-N1-C2-C3 75°; N1-C2-C3-C4 70°", "relative_energy_kcal_per_mol": 0.20}

**Nc1ccc([C@H]2COOO2)cc1**

{"conformer": "1", "shape": "H13-N1-C2-C3 -25°; C4-C5-C6-C7 121°", "relative_energy_kcal_per_mol": 0.00}
{"conformer": "2", "shape": "H13-N1-C2-C3 26°; C4-C5-C6-C7 114°", "relative_energy_kcal_per_mol": 0.39}

**O=C[C@H]1COOO1**

{"conformer": "1", "shape": "O1-C2-C3-C4 55°", "relative_energy_kcal_per_mol": 0.00}
{"conformer": "2", "shape": "O1-C2-C3-C4 75°", "relative_energy_kcal_per_mol": 0.13}
{"conformer": "3", "shape": "O1-C2-C3-C4 51°", "relative_energy_kcal_per_mol": 1.07}
{"conformer": "4", "shape": "O1-C2-C3-C4 -118°", "relative_energy_kcal_per_mol": 3.25}
{"conformer": "5", "shape": "O1-C2-C3-C4 -112°", "relative_energy_kcal_per_mol": 4.04}